**Weakest bonds of unstable molecules (calculated, isolated molecules, 298.15 K, ±0.02 eV)**

| molecule | weakest bond | bond dissociation enthalpy (eV) |
| --- | --- | --- |
| COOc1ccc(Br)cc1 | O-O | 0.735 |
| CCN(C)[N+](=O)[O-] | N-N | 2.061 |
| O=[N+]([O-])N1CCN(S)CC1 | N-N | 2.086 |
| O=C(OO)C1CCCC1 | O-O | 1.997 |
| CSCOC(=O)CC(=O)OO | O-O | 2.010 |
| CS(=O)(=O)CCCCO[N+](=O)[O-] | N-O | 1.836 |